Enthalpies of homolysis (computed, isolated molecules, 298.15 K, some bonds left out, ±0.5 kcal/mol)

N#Cc1ccc(C2OC2CF)cc1

| bond | radicals formed | enthalpy of homolysis (kcal/mol) |
| --- | --- | --- |
| C-H | N#Cc1ccc([C]2OC2CF)cc1 + hydrogen atom ([H]) | 95.1 |
| C-C | N#Cc1ccc(C2[CH]O2)cc1 + [CH2]F | 96.2 |
| C-H | N#Cc1ccc(C2OC2[CH]F)cc1 + hydrogen atom ([H]) | 97.8 |
| C-H | N#Cc1ccc(C2O[C]2CF)cc1 + hydrogen atom ([H]) | 103.5 |
| C-F | [CH2]C1OC1c1ccc(C#N)cc1 + fluorine atom ([F]) | 107.7 |
| C-C | N#Cc1cc[c]cc1 + FCC1[CH]O1 | 109.3 |
| C-H | N#Cc1c[c]c(C2OC2CF)cc1 + hydrogen atom ([H]) | 113.8 |
| C-H | N#Cc1[c]cc(C2OC2CF)cc1 + hydrogen atom ([H]) | 114.7 |
| C-C | [C]#N + FCC1OC1c1cc[c]cc1 | 133.7 |

N#Cc1ccc(C2OC2S)cc1

| bond | radicals formed | enthalpy of homolysis (kcal/mol) |
| --- | --- | --- |
| C-S | N#Cc1ccc(C2[CH]O2)cc1 + sulfanyl radical ([SH]) | 79.2 |
| S-H | N#Cc1ccc(C2OC2[S])cc1 + hydrogen atom ([H]) | 85.7 |
| C-H | N#Cc1ccc([C]2OC2S)cc1 + hydrogen atom ([H]) | 94.4 |
| C-H | N#Cc1ccc(C2O[C]2S)cc1 + hydrogen atom ([H]) | 99.3 |
| C-C | N#Cc1cc[c]cc1 + SC1[CH]O1 | 109.4 |
| C-H | N#Cc1c[c]c(C2OC2S)cc1 + hydrogen atom ([H]) | 113.7 |
| C-H | N#Cc1[c]cc(C2OC2S)cc1 + hydrogen atom ([H]) | 114.7 |
| C-C | [C]#N + SC1OC1c1cc[c]cc1 | 133.5 |

NC(=O)C1OC1C1CC1

| bond | radicals formed | enthalpy of homolysis (kcal/mol) |
| --- | --- | --- |
| C-C | N[C]=O + [CH]1OC1C1CC1 | 94.8 |
| C-H | NC(=O)[C]1OC1C1CC1 + hydrogen atom ([H]) | 102.0 |
| C-H | NC(=O)C1O[C]1C1CC1 + hydrogen atom ([H]) | 102.3 |
| C-N | amino radical ([NH2]) + O=[C]C1OC1C1CC1 | 102.5 |
| C-H | NC(=O)C1OC1[C]1CC1 + hydrogen atom ([H]) | 106.6 |
| C-C | NC(=O)C1[CH]O1 + [CH]1CC1 | 107.1 |
| C-H | NC(=O)C1OC1C1[CH]C1 + hydrogen atom ([H]) | 109.4 |
| N-H | [NH]C(=O)C1OC1C1CC1 + hydrogen atom ([H]) | 114.8 |

NC(=O)C1OC1CCl

| bond | radicals formed | enthalpy of homolysis (kcal/mol) |
| --- | --- | --- |
| C-Cl | [CH2]C1OC1C(N)=O + chlorine atom ([Cl]) | 80.6 |
| C-C | N[C]=O + ClCC1[CH]O1 | 93.7 |
| C-C | NC(=O)C1[CH]O1 + [CH2]Cl | 94.5 |
| C-H | NC(=O)C1OC1[CH]Cl + hydrogen atom ([H]) | 95.5 |
| C-H | NC(=O)[C]1OC1CCl + hydrogen atom ([H]) | 102.6 |
| C-H | NC(=O)C1O[C]1CCl + hydrogen atom ([H]) | 102.6 |
| C-N | amino radical ([NH2]) + O=[C]C1OC1CCl | 103.1 |
| N-H | [NH]C(=O)C1OC1CCl + hydrogen atom ([H]) | 115.6 |

NC(=O)C1OC1F

| bond | radicals formed | enthalpy of homolysis (kcal/mol) |
| --- | --- | --- |
| C-C | N[C]=O + FC1[CH]O1 | 93.1 |
| C-N | amino radical ([NH2]) + O=[C]C1OC1F | 103.1 |
| C-H | NC(=O)[C]1OC1F + hydrogen atom ([H]) | 103.7 |
| C-H | NC(=O)C1O[C]1F + hydrogen atom ([H]) | 106.9 |
| N-H | [NH]C(=O)C1OC1F + hydrogen atom ([H]) | 116.8 |
| C-F | NC(=O)C1[CH]O1 + fluorine atom ([F]) | 121.9 |

NC(=O)C1OC1O

| bond | radicals formed | enthalpy of homolysis (kcal/mol) |
| --- | --- | --- |
| C-C | N[C]=O + OC1[CH]O1 | 91.3 |
| C-H | NC(=O)[C]1OC1O + hydrogen atom ([H]) | 100.1 |
| C-N | amino radical ([NH2]) + O=[C]C1OC1O | 100.7 |
| C-H | NC(=O)C1O[C]1O + hydrogen atom ([H]) | 103.3 |
| C-O | NC(=O)C1[CH]O1 + hydroxyl radical ([OH]) | 105.7 |
| N-H | [NH]C(=O)C1OC1O + hydrogen atom ([H]) | 114.7 |

NC(=O)C1OC1c1ccc([N+](=O)[O-])cc1

| bond | radicals formed | enthalpy of homolysis (kcal/mol) |
| --- | --- | --- |
| C-N | NC(=O)C1OC1c1cc[c]cc1 + O=[N+][O-] | 73.3 |
| C-C | N[C]=O + O=[N+]([O-])c1ccc(C2[CH]O2)cc1 | 93.6 |
| C-H | NC(=O)C1O[C]1c1ccc([N+](=O)[O-])cc1 + hydrogen atom ([H]) | 96.3 |
| C-N | amino radical ([NH2]) + O=[C]C1OC1c1ccc([N+](=O)[O-])cc1 | 102.9 |
| C-H | NC(=O)[C]1OC1c1ccc([N+](=O)[O-])cc1 + hydrogen atom ([H]) | 103.4 |
| C-C | NC(=O)C1[CH]O1 + O=[N+]([O-])c1cc[c]cc1 | 110.9 |
| C-H | NC(=O)C1OC1c1[c]cc([N+](=O)[O-])cc1 + hydrogen atom ([H]) | 113.9 |
| N-H | [NH]C(=O)C1OC1c1ccc([N+](=O)[O-])cc1 + hydrogen atom ([H]) | 114.9 |
| C-H | NC(=O)C1OC1c1c[c]c([N+](=O)[O-])cc1 + hydrogen atom ([H]) | 115.9 |

NC1OC1c1cccs1

| bond | radicals formed | enthalpy of homolysis (kcal/mol) |
| --- | --- | --- |
| C-H | NC1O[C]1c1cccs1 + hydrogen atom ([H]) | 92.6 |
| C-N | amino radical ([NH2]) + [CH]1OC1c1cccs1 | 97.9 |
| N-H | [NH]C1OC1c1cccs1 + hydrogen atom ([H]) | 100.1 |
| C-H | N[C]1OC1c1cccs1 + hydrogen atom ([H]) | 101.6 |
| C-C | NC1[CH]O1 + [c]1cccs1 | 111.8 |
| C-H | NC1OC1c1c[c]cs1 + hydrogen atom ([H]) | 115.5 |
| C-H | NC1OC1c1[c]ccs1 + hydrogen atom ([H]) | 116.4 |
| C-H | NC1OC1c1cc[c]s1 + hydrogen atom ([H]) | 117.8 |